**Calculated bonds broken and formed (isolated molecules, 298.15 K, bond dissociation enthalpies in kJ/mol, from a machine-learned potential, ±2 kJ/mol)**

CC(=O)OC1CNCCO1 + ClCl -> CC(=O)OC1(Cl)CNCCO1 + Cl: ΔH -130.3 kJ/mol
  broken: C-H in CC(=O)OC1CNCCO1 406.2, Cl-Cl in ClCl 242.0
  formed: C-Cl in CC(=O)OC1(Cl)CNCCO1 347.4, H-Cl in Cl 431.1